## Vibrations (computed, gas phase, harmonic)

### N#Cc1ccc([C@H](O)/C=C\CN)cc1, C11H12N2O

Frequencies (harmonic, cm-1): 31, 39, 62, 109, 148, 154, 189, 220, 259, 303, 322, 375, 407, 430, 469, 482, 544, 559, 571, 648, 657, 725, 747, 765, 784, 837, 859, 873, 903, 929, 977, 989, 998, 1004, 1041, 1066, 1079, 1110, 1134, 1182, 1194, 1218, 1234, 1248, 1289, 1314, 1320, 1327, 1350, 1405, 1434, 1437, 1501, 1525, 1549, 1613, 1650, 1662, 1690, 2279, 2966, 3031, 3074, 3159, 3175, 3180, 3203, 3208, 3230, 3490, 3533, 3577
Zero-point energy: 556.5 kJ/mol
Entropy at 298.15 K (vibrations below 60 cm^-1 counted as 60): 474.7 J/(mol K)
Rotational constants (GHz): 2.527, 0.280, 0.260

### N#Cc1ccc([C@H](O)/C=C/Cl)cc1, C10H8ClNO

Frequencies (harmonic, cm-1): 23, 39, 85, 130, 146, 184, 206, 242, 278, 292, 332, 360, 406, 488, 510, 548, 577, 636, 666, 733, 750, 809, 855, 858, 866, 872, 959, 975, 983, 995, 1040, 1121, 1136, 1196, 1210, 1216, 1226, 1265, 1303, 1313, 1328, 1373, 1410, 1445, 1544, 1616, 1659, 1685, 2282, 2998, 3181, 3188, 3194, 3210, 3212, 3243, 3842
Zero-point energy: 408.2 kJ/mol
Entropy at 298.15 K (vibrations below 60 cm^-1 counted as 60): 461.2 J/(mol K)
Rotational constants (GHz): 1.632, 0.279, 0.260

### N#Cc1ccc([C@H](O)/C=C\Cl)cc1, C10H8ClNO

Frequencies (harmonic, cm-1): 26, 29, 70, 127, 152, 163, 230, 257, 295, 352, 360, 406, 462, 493, 527, 552, 568, 602, 653, 712, 736, 764, 779, 841, 859, 878, 954, 980, 996, 1040, 1063, 1099, 1134, 1191, 1208, 1215, 1221, 1244, 1317, 1326, 1343, 1380, 1417, 1439, 1548, 1613, 1661, 1672, 2281, 3044, 3172, 3180, 3205, 3210, 3228, 3230, 3843
Zero-point energy: 408.8 kJ/mol
Entropy at 298.15 K (vibrations below 60 cm^-1 counted as 60): 458.4 J/(mol K)
Rotational constants (GHz): 1.514, 0.331, 0.284

### N#Cc1ccc([C@H](O)/C=C\c2ccccc2)cc1, C16H13NO

Frequencies (harmonic, cm-1): 10, 22, 43, 62, 86, 120, 142, 186, 209, 237, 266, 284, 344, 372, 406, 412, 442, 457, 492, 536, 553, 570, 585, 625, 643, 654, 710, 729, 754, 766, 788, 817, 848, 859, 861, 885, 936, 978, 989, 996, 1002, 1008, 1017, 1039, 1044, 1052, 1091, 1104, 1130, 1174, 1189, 1199, 1205, 1213, 1220, 1243, 1266, 1320, 1325, 1333, 1349, 1357, 1406, 1439, 1441, 1481, 1532, 1547, 1614, 1624, 1650, 1661, 1689, 2280, 3047, 3144, 3165, 3176, 3177, 3180, 3191, 3200, 3203, 3209, 3210, 3226, 3840
Zero-point energy: 645.3 kJ/mol
Entropy at 298.15 K (vibrations below 60 cm^-1 counted as 60): 527.4 J/(mol K)
Rotational constants (GHz): 0.972, 0.180, 0.165

### N#Cc1ccc(/C=C/[C@H](O)B(O)O)cc1, C10H10BNO3

Frequencies (harmonic, cm-1): 12, 37, 46, 71, 95, 141, 161, 204, 214, 271, 296, 321, 372, 391, 406, 460, 474, 511, 531, 552, 555, 598, 657, 658, 679, 726, 770, 780, 845, 848, 873, 887, 963, 974, 988, 1002, 1024, 1038, 1062, 1125, 1136, 1166, 1197, 1225, 1233, 1287, 1291, 1325, 1328, 1347, 1357, 1428, 1442, 1468, 1547, 1604, 1657, 1699, 2278, 2992, 3161, 3169, 3184, 3196, 3210, 3212, 3816, 3830, 3858
Zero-point energy: 498.0 kJ/mol
Entropy at 298.15 K (vibrations below 60 cm^-1 counted as 60): 503.1 J/(mol K)
Rotational constants (GHz): 1.784, 0.208, 0.197

### N#Cc1ccc(/C=C\[C@H](O)B(O)O)cc1, C10H10BNO3

Frequencies (harmonic, cm-1): 11, 32, 45, 55, 98, 125, 156, 229, 234, 256, 298, 320, 387, 399, 409, 423, 498, 533, 547, 554, 568, 624, 644, 657, 671, 701, 755, 764, 824, 844, 856, 888, 978, 991, 1000, 1015, 1038, 1045, 1066, 1072, 1126, 1182, 1198, 1210, 1225, 1251, 1294, 1310, 1333, 1336, 1423, 1430, 1441, 1466, 1545, 1600, 1657, 1691, 2280, 3046, 3144, 3163, 3188, 3191, 3210, 3211, 3808, 3840, 3856
Zero-point energy: 498.0 kJ/mol
Entropy at 298.15 K (vibrations below 60 cm^-1 counted as 60): 503.3 J/(mol K)
Rotational constants (GHz): 1.232, 0.263, 0.260